# Computed isomers (gas phase, 298.15 K)

## C8H15NO (±0.5 kcal/mol)

isomer                   ΔH relative to the lowest isomer listed (kcal/mol)
NCC/C(O)=C/C1CCC1        0.0
C#C[C@@](N)(O)CC(C)(C)C  10.3
CN(C)C/C(O)=C/C1CC1      12.7

## C9H6F4S (±0.6 kcal/mol)

isomer                     ΔH relative to the lowest isomer listed (kcal/mol)
Fc1ccc(C(=S)CC(F)(F)F)cc1  0.0
FCC(=S)c1ccc(C(F)(F)F)cc1  4.5

## C12H11NO2 (±0.7 kcal/mol)

isomer                               ΔH relative to the lowest isomer listed (kcal/mol)
O=C(O)[C@H]1C=C[C@@H](c2ccncc2)C=C1  0.0
O=[N+]([O-])c1ccc(C2C=CCC=C2)cc1     68.5

## C13H24N2O2 (±0.3 kcal/mol)

isomer                                             ΔH relative to the lowest isomer listed (kcal/mol)
C[C@@]12C[C@@H](CO)NC[C@@H]1CC[C@H]1OC[C@@H]1CN2   0.0
C[C@@]12C[C@@H](CO)NC[C@@H]1CC[C@@H]1OC[C@H]1CN2   0.3
C[C@@]12C[C@@H](CO)NC[C@@H]1CC[C@H]1OC[C@H]1CN2    1.1
C[C@@]12C[C@@H](CO)NC[C@@H]1CC[C@@H]1OC[C@@H]1CN2  1.9

## C12H21NO2 (±0.2 kcal/mol)

isomer                               ΔH relative to the lowest isomer listed (kcal/mol)
C1CC[C@@]23COCN[C@@H]2CCOC[C@@H]3C1  0.0
C1CC[C@@]23COCN[C@H]2CCOC[C@H]3C1    0.3
C1CC[C@@]23COCN[C@@H]2CCOC[C@H]3C1   1.5
C1CC[C@@]23COCN[C@H]2CCOC[C@@H]3C1   2.4

## C11H15N (±0.2 kcal/mol)

isomer                        ΔH relative to the lowest isomer listed (kcal/mol)
C[C@@H]1CC[C@H](c2ccncc2)C1   0.0
C[C@@H]1CC[C@@H](c2ccncc2)C1  0.1